Heats of reaction (computed, isolated molecules, 298.15 K, ±0.02 eV):

{"reaction": "O=CCC(Cl)CF ⇌ O=CCC=CF + hydrogen chloride, Cl", "type": "reverse of the addition of hydrogen chloride to the C=C bond", "reaction_enthalpy_ev": 0.617, "delta_g_ev": 0.140}
{"reaction": "O=CC(Cl)C=CF + hydrogen chloride, Cl ⇌ O=CCC=CF + chlorine, ClCl", "type": "reverse of the chlorination of a saturated carbon", "reaction_enthalpy_ev": 1.139, "delta_g_ev": 1.120}
{"reaction": "O=CCCC[SiH3] ⇌ O=CCC=C[SiH3] + hydrogen, [H][H]", "type": "reverse of the hydrogenation of the C=C bond", "reaction_enthalpy_ev": 1.261, "delta_g_ev": 0.870}
{"reaction": "CN=CCC=C[SiH3] + water, O ⇌ O=CCC=C[SiH3] + methylamine, CN", "type": "reverse of the imine formation with methylamine", "reaction_enthalpy_ev": 0.230, "delta_g_ev": 0.172}
{"reaction": "propyne, C#CC + C#CC(O)C=CC ⇌ C#CC(O)C=CC#CC + methane, C", "type": "reverse of the exchange of groups with methane", "reaction_enthalpy_ev": -0.315, "delta_g_ev": -0.305}
{"reaction": "C#CC(O)CC(Cl)C#CC ⇌ C#CC(O)C=CC#CC + hydrogen chloride, Cl", "type": "reverse of the addition of hydrogen chloride to the C=C bond", "reaction_enthalpy_ev": 0.523, "delta_g_ev": 0.057}
{"reaction": "C#CC(O)CCCl ⇌ C#CC(O)C=CCl + hydrogen, [H][H]", "type": "reverse of the hydrogenation of the C=C bond", "reaction_enthalpy_ev": 1.403, "delta_g_ev": 1.026}
{"reaction": "C#CC(O)C1CC=CCC1Cl ⇌ C#CC(O)C=CCl + 1,3-butadiene, C=CC=C", "type": "reverse of the Diels-Alder reaction with 1,3-butadiene", "reaction_enthalpy_ev": 1.940, "delta_g_ev": 1.285}